# Calculated effects of one substituent (gas phase, 298.15 K, ±0.5 kcal/mol)

## Bond dissociation enthalpy

| substituent | molecule | product | bond dissociation enthalpy (kcal/mol) |
| --- | --- | --- | --- |
| isopropyl | COC(=O)CC(N)CC(C)C | COC(=O)CC([NH])CC(C)C + [H] | 100.6 |
| amino | COC(=O)CC(N)CN | COC(=O)CC([NH])CN + [H] | 100.8 |
| ethynyl | C#CCC(N)CC(=O)OC | C#CCC([NH])CC(=O)OC + [H] | 101.4 |
| fluoro | COC(=O)CC(N)CF | COC(=O)CC([NH])CF + [H] | 101.6 |
| bromo | COC(=O)CC(N)CBr | COC(=O)CC([NH])CBr + [H] | 101.7 |
| mercapto | COC(=O)CC(N)CS | COC(=O)CC([NH])CS + [H] | 101.8 |
| formyl | COC(=O)CC(N)CC=O | COC(=O)CC([NH])CC=O + [H] | 102.1 |
| methylsulfonyl | COC(=O)CC(N)CS(C)(=O)=O | COC(=O)CC([NH])CS(C)(=O)=O + [H] | 102.3 |

## Deprotonation enthalpy

| substituent | molecule | product | deprotonation enthalpy (kcal/mol) |
| --- | --- | --- | --- |
| nitro | CC(CC[N+](=O)[O-])S(C)(=O)=O | C[C-](CC[N+](=O)[O-])S(C)(=O)=O | 358.3 |
| mercapto | CC(CCS)S(C)(=O)=O | C[C-](CCS)S(C)(=O)=O | 362.6 |
| ethynyl | C#CCCC(C)S(C)(=O)=O | C#CCC[C-](C)S(C)(=O)=O | 366.0 |
| methylthio | CSCCC(C)S(C)(=O)=O | CSCC[C-](C)S(C)(=O)=O | 367.1 |
| formyl | CC(CCC=O)S(C)(=O)=O | C[C-](CCC=O)S(C)(=O)=O | 367.1 |
| acetyl | CC(=O)CCC(C)S(C)(=O)=O | CC(=O)CC[C-](C)S(C)(=O)=O | 369.0 |
| ethyl | CCCCC(C)S(C)(=O)=O | CCCC[C-](C)S(C)(=O)=O | 369.2 |
| H | CCC(C)S(C)(=O)=O | CC[C-](C)S(C)(=O)=O | 370.2 |

## Proton affinity

| substituent | molecule | product | proton affinity (kcal/mol) |
| --- | --- | --- | --- |
| chloro | O=C(CC(F)(F)F)OCCl | O=C(CC(F)(F)F)[OH+]CCl | 165.9 |
| ethynyl | C#CCOC(=O)CC(F)(F)F | C#CC[OH+]C(=O)CC(F)(F)F | 168.0 |
| vinyl | C=CCOC(=O)CC(F)(F)F | C=CC[OH+]C(=O)CC(F)(F)F | 172.1 |
| formyl | O=CCOC(=O)CC(F)(F)F | O=CC[OH+]C(=O)CC(F)(F)F | 174.3 |
| carboxy | O=C(O)COC(=O)CC(F)(F)F | O=C(O)C[OH+]C(=O)CC(F)(F)F | 175.3 |
| isopropyl | CC(C)COC(=O)CC(F)(F)F | CC(C)C[OH+]C(=O)CC(F)(F)F | 177.9 |
| cyclopropyl | O=C(CC(F)(F)F)OCC1CC1 | O=C(CC(F)(F)F)[OH+]CC1CC1 | 179.0 |
| phenyl | O=C(CC(F)(F)F)OCc1ccccc1 | O=C(CC(F)(F)F)[OH+]Cc1ccccc1 | 180.3 |